**Computed electron affinities of radicals (gas phase, 298.15 K, machine-learned potential, ±0.6 kcal/mol)**

radical	anion	electron affinity (kcal/mol)
COC(=O)[CH]C(=O)Nc1cccc(C=O)c1	COC(=O)[CH-]C(=O)Nc1cccc(C=O)c1	74.2
COC(=O)CC(=O)[N]c1cccc(C=O)c1	COC(=O)CC(=O)[N-]c1cccc(C=O)c1	76.3